A distorted molecule, calculated forces (eV/Å, ±0.009) and positions (Å). Atoms in the order of the SMILES, hydrogens last

C=C[C@@H](CCO)C[C@@H](C=C)C(=O)OC:

Energy above the relaxed shape: 4.779 eV

C1: force (-0.879, 5.836, 4.665); at (1.588, -2.060, -1.908)
C2: force (-0.285, -4.996, -0.044); at (1.615, -0.714, -1.461)
C3: force (-1.606, 3.444, -1.814); at (1.377, -0.390, -0.026)
C4: force (6.017, 2.226, 0.084); at (2.502, 0.344, 0.552)
C5: force (4.086, -4.843, -0.313); at (2.547, 0.781, 2.029)
O6: force (-1.949, -0.283, -0.816); at (2.340, -0.399, 2.893)
C7: force (-0.899, -3.141, 5.201); at (0.192, 0.634, 0.009)
C8: force (0.270, -4.182, -1.854); at (-1.147, -0.022, -0.150)
C9: force (0.391, 10.575, 1.470); at (-1.541, -1.215, 0.914)
C10: force (0.288, -4.874, -0.019); at (-1.529, -2.423, 0.651)
C11: force (-5.570, 2.883, 2.432); at (-2.162, 0.963, -0.271)
O12: force (2.419, -0.794, -5.028); at (-2.796, 1.362, 0.776)
O13: force (5.893, -6.343, 4.743); at (-2.567, 1.417, -1.683)
C14: force (-5.027, 3.714, 1.333); at (-3.444, 2.345, -1.625)
H15: force (1.361, -1.062, -5.413); at (1.859, -2.342, -2.792)
H16: force (-0.277, -0.883, 1.539); at (1.283, -2.861, -1.317)
H17: force (0.532, 0.610, -0.888); at (1.757, 0.114, -2.097)
H18: force (-0.630, -2.019, 1.274); at (1.176, -1.238, 0.515)
H19: force (-1.169, -1.959, 0.378); at (2.817, 1.366, 0.025)
H20: force (-1.486, 0.499, 0.080); at (3.490, -0.240, 0.414)
H21: force (-3.687, 3.912, 1.232); at (1.790, 1.367, 2.197)
H22: force (-2.187, -0.608, -0.768); at (3.597, 1.190, 2.341)
H23: force (2.464, 1.112, 0.498); at (1.404, -0.772, 2.694)
H24: force (0.444, 2.349, -1.869); at (0.340, 1.418, -0.616)
H25: force (1.304, 0.389, -1.076); at (-0.014, 0.977, 1.080)
H26: force (-0.120, -0.234, -0.442); at (-1.106, -0.538, -1.106)
H27: force (0.067, -1.332, -0.813); at (-1.782, -0.666, 1.873)
H28: force (0.392, -0.986, -1.952); at (-1.186, -2.719, -0.273)
H29: force (-0.403, -0.806, 0.478); at (-1.677, -3.139, 1.413)
H30: force (0.754, -0.337, 0.699); at (-4.489, 2.077, -1.329)
H31: force (-0.135, 0.285, -0.326); at (-3.141, 3.206, -1.028)
H32: force (-0.377, 1.853, -2.670); at (-3.618, 2.493, -2.622)